Enthalpies of isomers (calculated, gas phase, 298.15 K):

**C10H12N2S (±1 kJ/mol)**

isomer	ΔH relative to the lowest isomer listed (kJ/mol)
c1cc2c(nn1)S[C@H]1CCCC[C@H]21	4
c1cc2c(nn1)S[C@H]1CCCC[C@@H]21	0

**C8H14BNO3S (±1 kJ/mol)**

isomer	ΔH relative to the lowest isomer listed (kJ/mol)
O=C(N[C@H]1CCCS1)[C@H]1C[C@H]1B(O)O	23
O=C(N[C@H]1CCCS1)[C@H]1C[C@@H]1B(O)O	0
O=C(N[C@H]1CCCS1)[C@@H]1C[C@H]1B(O)O	6
O=C(N[C@H]1CCCS1)[C@@H]1C[C@@H]1B(O)O	0

**C8H17ClSi (±0.8 kJ/mol)**

isomer	ΔH relative to the lowest isomer listed (kJ/mol)
C[Si](C)(C)[C@H]1CCC[C@H]1Cl	0
C[Si](C)(C)[C@H]1CCC[C@@H]1Cl	0

**C14H26N2O3 (±3 kJ/mol)**

isomer	ΔH relative to the lowest isomer listed (kJ/mol)
CC(=O)[C@H]1O[C@H]2[C@H](C[C@@H]2NN)[C@H]1O[C@@H](C)C(C)(C)C	97
C=C[C@]1([C@H](O)C2OCCCO2)C[C@@](C)(CN)C[C@@H]1N	0
CN[C@]1(O)C[C@H](C)O[C@H]([C@H](O)[C@H]2[C@H](N)[C@@H]3CC[C@@H]32)C1	51

**C6H8BrNO2 (±1.9 kJ/mol)**

isomer	ΔH relative to the lowest isomer listed (kJ/mol)
C=C(CO/C=C\Br)C(N)=O	167
CC#CCC[C@H](Br)[N+](=O)[O-]	475
N#CCCC[C@H](Br)C(=O)O	31
CC(=O)O[C@H](Br)CCC#N	48
O=CN1CC[C@H](Br)CC1=O	0

**C10H11NO2 (±2 kJ/mol)**

isomer	ΔH relative to the lowest isomer listed (kJ/mol)
COCC(=O)/C=C/c1ccncc1	75
N/C=C\C(=O)COc1ccccc1	0

**C4H5NO3S2 (±1.9 kJ/mol)**

isomer	ΔH relative to the lowest isomer listed (kJ/mol)
CS(=O)(=O)c1coc(S)n1	45
CS(=O)(=O)c1csc(O)n1	0
CS(=O)(=O)c1cc(S)no1	161
CS(=O)(=O)c1cc(S)on1	153
CS(=O)(=O)c1nc(O)cs1	0

**C9H15NO2 (±0.9 kJ/mol)**

isomer	ΔH relative to the lowest isomer listed (kJ/mol)
C=CC/C=C/C(=O)OCN(C)C	0
C=CC/C=C\C(=O)OCN(C)C	8